Distorted molecules, computed positions (Å), displacements from the relaxed shape (Å), forces (kcal/mol/Å, ±0.2) and work on the way back, half of force times distance (kcal/mol). Atoms in the order of the SMILES, hydrogens last

# CC(=O)C[C@H]1C(=O)NC(=O)[C@H]1[Si](C)(C)C

atom x y z dx dy dz Fx Fy Fz work
C1 -2.785 1.416 2.098 0.019 0.022 0.015 -82.7 -8.0 -15.0 1.0
C2 -1.537 1.552 1.422 -0.065 -0.049 0.007 72.8 128.9 -106.3 5.9
O3 -1.263 2.580 0.574 0.002 0.048 -0.092 -38.4 -117.1 94.6 7.2
C4 -0.456 0.601 1.740 -0.065 0.005 -0.004 69.1 57.1 29.7 2.2
C5 0.907 0.929 1.029 -0.011 0.035 -0.014 2.1 -45.2 21.2 1.0
C6 2.131 0.115 1.672 0.060 -0.008 0.007 -98.2 35.1 -41.0 3.2
O7 2.172 -0.154 2.821 -0.042 0.021 -0.004 29.1 -17.7 42.5 0.9
N8 2.919 -0.188 0.619 -0.042 -0.036 -0.029 45.8 -9.0 24.8 1.2
C9 2.497 0.250 -0.588 -0.011 0.042 0.028 61.4 -41.6 -130.5 3.0
O10 3.216 0.118 -1.691 0.040 -0.003 -0.073 -71.8 20.9 117.6 5.8
C11 1.069 0.622 -0.458 -0.001 -0.023 0.015 -3.6 35.5 -15.6 0.5
Si12 -0.042 -0.663 -1.298 -0.042 0.030 0.032 12.4 -24.7 -24.5 1.0
C13 0.375 -2.363 -0.522 -0.005 -0.016 0.024 61.2 55.2 -10.7 0.7
C14 0.468 -0.683 -3.170 0.002 0.017 -0.039 -7.9 17.5 29.9 0.4
C15 -1.923 -0.291 -1.176 -0.100 0.010 0.025 63.8 35.1 17.1 2.8
H16 -3.560 2.132 1.679 -0.043 0.003 -0.045 24.6 -16.3 16.5 0.9
H17 -2.711 1.494 3.175 -0.023 0.005 0.012 3.8 4.0 4.5 0.0
H18 -3.198 0.387 1.901 -0.024 0.000 0.013 9.6 17.9 5.4 0.1
H19 -0.677 -0.363 1.498 0.082 0.045 -0.026 -25.0 -64.0 -13.2 2.3
H20 -0.293 0.603 2.870 -0.071 -0.011 0.046 -2.9 1.1 -30.5 0.6
H21 1.221 1.914 1.225 0.072 -0.033 -0.004 -2.1 35.9 3.9 0.7
H22 3.834 -0.539 0.817 -0.032 0.028 0.013 12.2 -5.8 -10.3 0.3
H23 0.988 1.518 -1.098 0.071 -0.038 -0.046 -9.4 -2.8 6.9 0.4
H24 1.456 -2.661 -0.673 0.026 -0.052 0.013 -24.8 12.8 4.1 0.6
H25 0.170 -2.350 0.510 -0.004 0.012 -0.016 -4.8 -3.0 33.1 0.3
H26 -0.182 -3.086 -0.966 0.037 0.046 0.043 -41.3 -50.9 -29.5 2.6
H27 1.517 -0.894 -3.360 -0.015 -0.016 -0.092 3.2 7.7 8.4 0.5
H28 0.201 0.325 -3.574 -0.023 0.069 0.023 2.7 -22.7 -2.4 0.8
H29 -0.055 -1.507 -3.628 0.037 -0.029 0.028 -14.8 0.8 -10.4 0.4
H30 -2.283 -0.465 -0.183 -0.035 0.056 0.040 -11.6 -6.5 7.2 -0.2
H31 -2.032 0.764 -1.430 -0.008 0.018 0.002 -5.5 -0.8 1.2 0.0
H32 -2.342 -0.876 -1.918 0.016 0.036 0.012 -29.1 -29.4 -28.7 0.9

Sum of the work: 48.1 kcal/mol. Energy above the relaxed shape: 51.7 kcal/mol

# C=C(CO/C=C/CC(=O)O)C(F)F

atom x y z dx dy dz Fx Fy Fz work
C1 -0.835 2.048 0.499 0.000 0.000 0.000 -0.4 -1.0 1.0 0.0
C2 -0.605 1.244 1.533 0.000 0.000 0.000 0.8 0.6 -1.1 0.0
C3 0.741 0.673 1.889 0.000 0.000 0.000 -4.3 -2.9 3.1 0.0
O4 1.735 0.925 0.916 0.000 0.000 0.000 -12.0 -9.0 -2.4 0.0
C5 1.725 0.134 -0.188 0.000 0.000 0.000 178.2 170.7 43.1 0.0
C6 1.098 -0.742 -0.703 0.264 0.057 -0.181 -294.2 -155.8 92.1 51.6
C7 0.984 -1.588 -1.781 0.000 0.000 0.000 42.2 -32.7 -85.2 0.0
C8 -0.203 -1.442 -2.698 0.000 0.000 0.000 -8.1 8.1 2.8 0.0
O9 -1.217 -0.843 -2.458 0.000 0.000 0.000 3.7 -1.0 0.1 0.0
O10 -0.001 -2.095 -3.863 0.000 0.000 0.000 2.3 -0.6 3.5 0.0
C11 -1.728 0.846 2.427 0.000 0.000 0.000 -0.7 -1.1 0.2 0.0
F12 -1.431 1.141 3.725 0.000 0.000 0.000 0.1 0.2 0.2 0.0
F13 -1.913 -0.505 2.381 0.000 0.000 0.000 0.0 0.7 0.2 0.0
H14 -0.042 2.331 -0.176 0.000 0.000 0.000 0.4 0.3 -0.4 0.0
H15 -1.830 2.421 0.300 0.000 0.000 0.000 0.3 0.1 -0.1 0.0
H16 1.102 1.138 2.805 0.000 0.000 0.000 0.6 -0.1 -0.7 0.0
H17 0.655 -0.402 2.070 0.000 0.000 0.000 -1.0 0.8 0.3 0.0
H18 2.581 0.356 -0.812 0.000 0.000 0.000 19.6 19.9 5.7 0.0
H19 -0.044 -0.987 0.078 0.000 0.000 0.000 67.6 14.2 -43.4 0.0
H20 1.089 -2.657 -1.579 0.000 0.000 0.000 0.4 3.1 6.0 0.0
H21 1.877 -1.299 -2.335 0.000 0.000 0.000 4.5 -14.4 -25.8 0.0
H22 -0.804 -1.967 -4.385 0.000 0.000 0.000 -0.2 -0.2 0.8 0.0
H23 -2.671 1.327 2.174 0.000 0.000 0.000 0.2 -0.1 -0.1 0.0

Sum of the work: 51.6 kcal/mol. Energy above the relaxed shape: 61.7 kcal/mol

# C=CCC(=O)/C=C\NC(C)=O

atom x y z dx dy dz Fx Fy Fz work
C1 -3.767 1.401 0.976 0.004 -0.048 -0.028 29.3 28.6 28.8 1.0
C2 -2.891 1.466 -0.007 -0.015 -0.019 -0.025 55.9 40.8 35.0 1.2
C3 -1.453 2.142 0.086 0.070 0.018 -0.042 -58.2 -18.5 79.5 3.9
C4 -0.445 1.028 -0.074 -0.010 -0.066 0.031 -3.6 77.8 -76.8 3.7
O5 0.185 1.028 -1.128 -0.001 -0.050 0.039 9.2 -0.8 -22.7 0.4
C6 -0.208 0.082 0.870 -0.010 -0.052 -0.094 -153.0 81.4 151.6 8.5
C7 0.656 -0.806 0.892 -0.079 0.034 0.009 153.4 -142.2 -42.9 8.7
N8 1.524 -1.018 -0.198 -0.019 0.012 0.004 -10.2 -9.9 31.5 -0.1
C9 2.477 -2.008 -0.255 -0.011 0.033 -0.008 -8.0 -15.8 37.2 0.4
C10 3.297 -2.071 -1.458 -0.016 -0.007 0.047 3.2 16.4 -53.7 1.3
O11 2.665 -2.812 0.646 0.024 0.007 -0.022 -10.7 9.3 3.2 0.1
H12 -4.658 0.901 0.825 0.075 -0.074 -0.046 -40.6 -19.6 -3.8 0.7
H13 -3.607 1.895 1.945 -0.040 -0.009 -0.019 0.1 -9.1 -11.0 -0.1
H14 -3.133 1.055 -0.915 -0.024 0.032 0.019 -8.0 -23.7 -48.2 0.7
H15 -1.410 2.598 1.197 -0.006 0.035 0.077 2.1 -18.5 -58.3 2.6
H16 -1.383 2.892 -0.678 0.018 -0.007 -0.051 10.8 5.3 -5.1 -0.2
H17 -0.803 0.230 1.885 -0.004 0.030 0.026 23.8 -11.1 -52.0 0.9
H18 0.859 -1.553 1.635 -0.046 -0.010 -0.051 -5.7 2.4 14.8 0.3
H19 1.381 -0.372 -0.930 -0.025 0.015 0.043 0.4 14.7 -25.1 0.4
H20 3.608 -3.103 -1.631 -0.023 -0.021 0.067 -0.5 6.6 2.0 0.0
H21 4.190 -1.433 -1.334 -0.009 0.016 0.015 -9.0 -6.4 -2.8 0.0
H22 2.704 -1.703 -2.348 -0.064 -0.034 0.011 19.4 -7.8 18.9 0.4

Sum of the work: 34.9 kcal/mol. Energy above the relaxed shape: 34.6 kcal/mol

# C[Si](C)(C)CC(=O)NCC#N

atom x y z dx dy dz Fx Fy Fz work
C1 -1.300 -0.445 1.927 0.215 -0.036 0.079 -162.9 -19.7 -8.5 17.5
Si2 0.287 0.116 1.300 0.147 -0.147 -0.032 -61.0 131.4 16.2 14.4
C3 1.305 -1.207 0.787 0.042 -0.094 0.029 41.7 -31.2 -62.3 -1.4
C4 0.880 1.382 2.642 -0.065 0.166 -0.078 -32.9 -136.3 14.9 10.8
C5 -0.065 1.542 -0.113 0.048 0.062 -0.007 73.3 -71.1 -0.9 0.4
C6 -0.825 0.923 -1.208 -0.088 0.121 0.073 328.7 -9.7 -29.5 16.1
O7 -1.857 0.562 -1.362 0.076 -0.035 0.023 -254.0 -46.4 -16.6 9.0
N8 0.221 0.371 -2.125 0.078 -0.013 0.132 -803.0 -96.8 -99.0 37.2
C9 -0.428 -0.495 -3.381 -0.111 0.032 -0.106 -22.1 -60.3 208.1 10.8
C10 -0.083 -1.923 -3.011 0.083 0.012 -0.142 -28.9 -105.7 45.4 5.1
N11 -0.106 -3.066 -2.585 -0.100 -0.040 -0.064 11.4 121.5 -47.4 1.5
H12 -2.098 -0.961 0.948 -0.074 -0.089 -0.055 59.3 33.3 63.0 5.4
H13 -1.429 -1.219 2.743 -0.026 -0.063 0.108 17.0 14.6 -22.3 1.9
H14 -2.128 0.419 2.362 0.032 0.034 0.135 61.8 -44.7 -31.9 1.9
H15 2.235 -0.728 0.309 0.011 0.000 -0.098 -10.0 -23.8 37.8 1.9
H16 1.342 -1.897 1.695 -0.127 -0.097 0.116 17.4 11.9 -38.6 3.9
H17 0.948 -1.676 -0.227 0.133 0.021 -0.178 -2.4 7.0 52.7 4.8
H18 0.479 2.112 3.221 0.157 0.059 0.186 -45.3 58.7 11.7 0.7
H19 1.148 0.700 3.498 0.048 0.127 -0.090 -15.2 -7.6 -3.6 0.7
H20 1.834 1.513 2.481 -0.082 -0.099 0.058 120.1 45.6 -35.8 8.2
H21 -0.739 2.240 0.068 0.050 -0.024 -0.165 -54.0 88.6 61.9 7.5
H22 1.003 1.960 -0.321 0.158 0.025 0.044 -49.3 -14.1 -4.7 4.2
H23 0.955 0.448 -2.070 -0.168 0.062 -0.035 705.4 77.7 44.7 57.6
H24 -1.503 -0.489 -3.501 -0.131 -0.166 -0.057 3.9 22.2 0.4 2.1
H25 0.202 -0.248 -4.022 -0.027 0.119 0.180 100.9 55.1 -155.3 12.1

Sum of the work: 234.4 kcal/mol. Energy above the relaxed shape: 227.5 kcal/mol